**Vibrations of O[C@@H]1C[C@@H](S)CO1, C4H8O2S, computed (isolated molecules, harmonic)**

Vibrational wavenumbers, cm⁻¹: 79, 127, 218, 262, 324, 331, 428, 507, 511, 776, 807, 894, 915, 940, 960, 980, 1015, 1096, 1121, 1136, 1192, 1228, 1257, 1296, 1315, 1343, 1368, 1398, 1445, 1487, 1530, 2692, 3051, 3067, 3082, 3091, 3112, 3153, 3836
Zero-point energy: 3.308 eV
Entropy at 298.15 K (vibrations below 60 cm^-1 counted as 60): 356.3 J/(mol K)
Rotational constants (GHz): 4.862, 1.362, 1.213